# Isomers (computed, isolated molecules, 298.15 K, from a machine-learned potential, ±4 kJ/mol)

## C17H22N4O2S

isomer: ΔH relative to the lowest isomer listed (kJ/mol)
CS(=O)(=O)/C(=C/n1cnnc1)c1cccc(NC2CCCCC2)c1: 10.5
O=S(=O)(c1nncc2ccccc12)[C@H]1CCN[C@H]2NCC[C@H]2CC1: 45.9
CO[C@H]1CCc2nc(CCSC)cnc2[C@@H]1OCc1cncnc1: 0.0

## C15H20FN3O2

CC(=O)N[C@]1(C(=O)Nc2cccc(C)c2)CCN[C@H](F)C1: 0.0
N#CO[C@H](F)[C@H]1CC[C@@H](C#CN2CC[C@@H]3NCCC[C@@H]32)O1: 451.6
O=C(Oc1ccc2c(n1)NCCCC2)N1CCCC[C@H]1F: 43.0

## C15H19F3OS

CC(C)(C)c1ccc2c(c1OC(F)(F)F)SCCCC2: 15.3
FC(F)(F)Oc1ccccc1CCC[C@H]1CCCSC1: 0.0